Calculated geometry (isolated molecules, Å, at the energy minimum):

47
C17H28N2
H 4.975 1.864 -1.144
H -0.593 -0.969 2.802
C -0.944 1.018 1.124
C -3.699 2.059 -1.243
H -2.507 2.052 2.121
H 4.500 0.394 -3.773
H -4.455 -1.162 0.165
C 4.403 1.687 -2.060
H 6.064 0.710 -3.038
C -0.500 -1.426 1.814
C 4.880 -0.779 -2.013
H -2.277 0.428 2.713
H -3.252 -1.475 2.639
C -3.522 0.572 0.974
H -2.787 -1.019 -0.301
H -4.753 0.172 2.714
N 1.079 -0.104 0.525
C 3.423 -1.052 -1.653
C -3.463 -0.913 0.547
H 5.469 -0.696 -1.095
H -4.850 1.839 2.137
H -1.484 -2.881 0.592
C -3.069 -1.906 1.651
C 5.015 0.512 -2.814
H 3.320 0.240 0.076
C 2.947 1.411 -1.699
H 4.471 2.599 -2.655
H -0.778 -0.692 -0.207
H 2.525 2.239 -1.128
H 3.335 -1.959 -1.053
C -3.621 1.393 -0.240
H -3.767 2.643 -2.126
H -3.728 -2.773 1.586
H -5.676 0.551 1.252
C -4.782 0.799 1.822
C -1.633 -2.424 1.575
H 0.435 -1.990 1.832
H -1.526 -3.229 2.305
C -0.362 -0.343 0.739
H -0.231 1.477 1.815
H -0.970 1.649 0.233
C 2.824 0.124 -0.893
H 2.351 1.307 -2.610
C -2.308 1.027 1.801
H 5.287 -1.621 -2.575
H 2.837 -1.208 -2.563
N 1.399 -0.142 -0.671

Structure: C#C[C@@]1(C)CCCC[C@H](/N=N/C2CCCCC2)CC1

26
C13H12S
H 0.554 -0.243 -1.773
H 2.373 1.119 -2.729
C -0.815 -0.905 0.576
C 0.708 0.770 -1.428
C -0.441 -3.262 0.197
H 0.488 -4.350 1.798
C 0.092 2.600 0.004
C 1.948 2.837 -1.512
C -0.242 -1.042 1.842
H -3.460 -0.248 -0.393
H -0.525 -4.125 -0.448
C -0.120 1.296 -0.437
C 0.128 -3.389 1.458
H -0.160 -0.173 2.484
H 2.751 3.430 -1.925
C 1.735 1.537 -1.963
H -0.555 3.016 0.766
H 1.282 4.376 -0.172
C -1.253 0.479 0.147
C 0.225 -2.273 2.283
H -1.371 -1.938 -1.216
C 1.124 3.367 -0.527
C -0.913 -2.028 -0.241
S -2.599 0.506 -1.088
H -1.618 1.005 1.029
H 0.661 -2.361 3.268

Structure: SC(c1ccccc1)c1ccccc1

17
C6H7NO2S
N 3.615 0.897 -1.919
H -2.495 0.602 0.271
C -0.693 -2.292 -0.050
O -2.127 -2.271 -0.024
S -0.419 2.000 1.684
C -1.559 0.142 -0.035
H -1.486 -1.220 1.697
O 0.623 0.838 -0.440
H -0.240 -3.077 0.540
H -1.547 0.015 -1.116
C -1.421 -1.215 0.615
H 2.168 1.299 0.862
C 1.816 1.556 -0.137
C -0.419 1.023 0.385
H 1.631 2.628 -0.167
H -0.253 -2.104 -1.022
C 2.807 1.177 -1.142

Structure: N#CCOC(=S)C[C@@H]1CO1